## Tautomeric equilibria (calculated, isolated molecules, 298.15 K, from a machine-learned potential, ±0.02 eV)

{"tautomer_a": "COC1CCCC1=C(O)N=[N+]=[N-]", "tautomer_b": "COC1CCCC1C(=O)N=[N+]=[N-]", "delta_h_a_to_b_ev": -0.655, "delta_g_a_to_b_ev": -0.655, "b_at_equilibrium": ">99"}
{"tautomer_a": "COC1CCCC1=C(O)O", "tautomer_b": "COC1CCCC1C(=O)O", "delta_h_a_to_b_ev": -0.889, "delta_g_a_to_b_ev": -0.889, "b_at_equilibrium": ">99"}
{"tautomer_a": "COC1CCCC1C(=N)O", "tautomer_b": "COC1CCCC1C(N)=O", "delta_h_a_to_b_ev": -0.550, "delta_g_a_to_b_ev": -0.566, "b_at_equilibrium": ">99"}
{"tautomer_a": "COC1CCCC1=C(N)O", "tautomer_b": "COC1CCCC1C(N)=O", "delta_h_a_to_b_ev": -0.881, "delta_g_a_to_b_ev": -0.894, "b_at_equilibrium": ">99"}
{"tautomer_a": "COC1CCCC1=[N+]([O-])O", "tautomer_b": "COC1CCCC1[N+](=O)[O-]", "delta_h_a_to_b_ev": -0.470, "delta_g_a_to_b_ev": -0.470, "b_at_equilibrium": ">99"}
{"tautomer_a": "COP(=O)(OC)C1CCCC1=C(N)O", "tautomer_b": "COP(=O)(OC)C1CCCC1C(N)=O", "delta_h_a_to_b_ev": -0.854, "delta_g_a_to_b_ev": -0.870, "b_at_equilibrium": ">99"}
{"tautomer_a": "COP(=O)(OC)C1CCCC1C(=N)O", "tautomer_b": "COP(=O)(OC)C1CCCC1C(N)=O", "delta_h_a_to_b_ev": -0.682, "delta_g_a_to_b_ev": -0.693, "b_at_equilibrium": ">99"}
{"tautomer_a": "CP(C)(=O)C1CCCC1=C(O)O", "tautomer_b": "CP(C)(=O)C1CCCC1C(=O)O", "delta_h_a_to_b_ev": -0.756, "delta_g_a_to_b_ev": -0.744, "b_at_equilibrium": ">99"}
{"tautomer_a": "CP(C)(=O)C1CCCC1=CO", "tautomer_b": "CP(C)(=O)C1CCCC1C=O", "delta_h_a_to_b_ev": -0.313, "delta_g_a_to_b_ev": -0.340, "b_at_equilibrium": ">99"}
{"tautomer_a": "CS(=O)(=O)C1CCCC1=CO", "tautomer_b": "CS(=O)(=O)C1CCCC1C=O", "delta_h_a_to_b_ev": -0.137, "delta_g_a_to_b_ev": -0.176, "b_at_equilibrium": ">99"}